## Tautomeric equilibria (calculated, isolated molecules, 298.15 K, machine-learned potential, ±1.7 kJ/mol)

tautomer A: tautomer B, ΔH (A to B) (kJ/mol), ΔG (A to B) (kJ/mol), B at equilibrium (%)
- O=C1OC(Br)CC1F: OC1=C(F)CC(Br)O1, 112.4, 110.9, <1
- OCCCC(=S)C(F)F: OCCCC(S)=C(F)F, 21.1, 19.3, <1
- OCCCC(=S)C(F)F: OCCC=C(S)C(F)F, -7.4, -12.3, >99
- CC(=O)Nc1ccon1: C=C(O)Nc1ccon1, 102.1, 103.4, <1
- CC(=O)Nc1ccon1: CC(O)=Nc1ccon1, 26.1, 30.2, <1
- CC(=O)Nc1ccon1: C=C(O)N=c1cco[nH]1, 167.4, 171.5, <1
- CC(=O)Nc1ccon1: CC(=O)N=c1cco[nH]1, 66.4, 66.3, <1
- COc1ccc(S)nn1: COc1ccc(=S)[nH]n1, -16.2, -14.5, >99
- CC(=O)C(C#N)CCN: C=C(O)C(C#N)CCN, 45.9, 50.4, <1
- CC(=O)C(C#N)CCN: CC(O)=C(C#N)CCN, 3.3, 4.4, 14
- CC(C)(C)C1COC1=O: CC(C)(C)C1=C(O)OC1, 140.7, 138.2, <1
- COC=CC(=O)CCO: COC=CC(O)=CCO, 50.3, 50.0, <1
- Cn1nccc1NO: CN1N=CCC1N=O, 118.7, 118.8, <1
- Cn1nccc1NO: CN1N=CCC1=NO, 23.5, 23.8, <1
- Cn1nccc1NO: Cn1[nH]ccc1=NO, 61.0, 62.9, <1
- COC(=O)CPCO: COC(O)=CPCO, 106.0, 101.9, <1
- CS(=O)C1CCCC1=O: CS(=O)C1=C(O)CCC1, 20.9, 21.5, <1
- CS(=O)C1CCCC1=O: CS(=O)C1CCC=C1O, 29.6, 30.8, <1
- O=C(O)C1CCN=N1: OC(O)=C1CCN=N1, 63.1, 63.0, <1
- O=C(O)C1CCN=N1: O=C(O)C1=NNCC1, -21.8, -19.6, >99